# Computed binding of pairs of molecules (gas phase, best geometry found, against the relaxed molecules far apart, ±0.004 eV)

pair,interaction energy (eV),closest contact
CSBCC=O with hydrogen cyanide (C#N),-0.305,O···H 2.05 Å
C/C=C/C#N with furan (c1ccoc1),-0.183,H···C 2.73 Å
CC(=O)CC=N with tetrahydrofuran (C1CCOC1),-0.235,H···O 2.34 Å
2-pyridone (O=c1cccc[nH]1) with methylphosphine (CP),-0.295,O···H 2.46 Å
CBO with acetylene (C#C),-0.154,H···C 2.36 Å
C=CCCO with hydrogen bromide (Br),-0.185,O···H 1.84 Å
water (O) with [SiH4],-0.070,O···H 2.94 Å
Clc1cc[nH]n1 with chloromethane (CCl),-0.262,H···Cl 2.43 Å
Brc1cnc[nH]1 with N-methylacetamide (CNC(C)=O),-0.486,H···O 1.80 Å
N/C=C/P with uracil (O=c1cc[nH]c(=O)[nH]1),-0.454,N···H 2.01 Å
N#CCCO with acetonitrile (CC#N),-0.292,N···H 2.52 Å
COCC=S with benzene (c1ccccc1),-0.176,H···C 2.78 Å